Bonds broken and formed (computed, gas phase, 298.15 K, bond dissociation enthalpies in kJ/mol, from a machine-learned potential, ±1.8 kJ/mol):

C=CC(=C)S + ammonia (N) → C=CN + C=CS: ΔH 40.3 kJ/mol
  broken: C-C in C=CC(=C)S 457.2, N-H in ammonia (N) 448.6
  formed: C-N in C=CN 427.3, C-H in C=CS 438.2